## Calculated bond dissociation enthalpies (isolated molecules, 298.15 K, from a machine-learned potential, ±0.019 eV)

### O=C=CC=CCF

{"bond": "C-C", "radicals_formed": "[CH]=C=O + [CH]=CCF", "bond_dissociation_enthalpy_ev": 4.681}
{"bond": "C-C", "radicals_formed": "[CH]=CC=C=O + [CH2]F", "bond_dissociation_enthalpy_ev": 4.489}
{"bond": "C-F", "radicals_formed": "[CH2]C=CC=C=O + fluorine atom ([F])", "bond_dissociation_enthalpy_ev": 4.065}
{"bond": "C-H", "radicals_formed": "O=C=[C]C=CCF + hydrogen atom ([H])", "bond_dissociation_enthalpy_ev": 4.183}
{"bond": "C-H", "radicals_formed": "O=C=C[C]=CCF + hydrogen atom ([H])", "bond_dissociation_enthalpy_ev": 4.641}
{"bond": "C-H", "radicals_formed": "O=C=CC=[C]CF + hydrogen atom ([H])", "bond_dissociation_enthalpy_ev": 4.826}
{"bond": "C-H", "radicals_formed": "O=C=CC=C[CH]F + hydrogen atom ([H])", "bond_dissociation_enthalpy_ev": 3.522}

### CCNCO

{"bond": "C-C", "radicals_formed": "methyl radical ([CH3]) + [CH2]NCO", "bond_dissociation_enthalpy_ev": 3.553}
{"bond": "C-N", "radicals_formed": "ethyl radical ([CH2]C) + [NH]CO", "bond_dissociation_enthalpy_ev": 3.605}
{"bond": "C-N", "radicals_formed": "CC[NH] + [CH2]O", "bond_dissociation_enthalpy_ev": 3.657}
{"bond": "C-O", "radicals_formed": "[CH2]NCC + hydroxyl radical ([OH])", "bond_dissociation_enthalpy_ev": 3.960}
{"bond": "C-H", "radicals_formed": "[CH2]CNCO + hydrogen atom ([H])", "bond_dissociation_enthalpy_ev": 4.413}
{"bond": "C-H", "radicals_formed": "C[CH]NCO + hydrogen atom ([H])", "bond_dissociation_enthalpy_ev": 3.951}
{"bond": "N-H", "radicals_formed": "CC[N]CO + hydrogen atom ([H])", "bond_dissociation_enthalpy_ev": 4.148}
{"bond": "C-H", "radicals_formed": "CCN[CH]O + hydrogen atom ([H])", "bond_dissociation_enthalpy_ev": 4.088}
{"bond": "O-H", "radicals_formed": "CCNC[O] + hydrogen atom ([H])", "bond_dissociation_enthalpy_ev": 4.543}

### ON=C(CF)c1ccc(Cl)cc1

{"bond": "N-O", "radicals_formed": "hydroxyl radical ([OH]) + [N]=C(CF)c1ccc(Cl)cc1", "bond_dissociation_enthalpy_ev": 2.702}
{"bond": "C-C", "radicals_formed": "ON=[C]c1ccc(Cl)cc1 + [CH2]F", "bond_dissociation_enthalpy_ev": 4.024}
{"bond": "C-F", "radicals_formed": "[CH2]C(=NO)c1ccc(Cl)cc1 + fluorine atom ([F])", "bond_dissociation_enthalpy_ev": 4.174}
{"bond": "C-C", "radicals_formed": "ON=[C]CF + Clc1cc[c]cc1", "bond_dissociation_enthalpy_ev": 4.816}
{"bond": "C-Cl", "radicals_formed": "ON=C(CF)c1cc[c]cc1 + chlorine atom ([Cl])", "bond_dissociation_enthalpy_ev": 4.209}
{"bond": "O-H", "radicals_formed": "[O]N=C(CF)c1ccc(Cl)cc1 + hydrogen atom ([H])", "bond_dissociation_enthalpy_ev": 3.544}
{"bond": "C-H", "radicals_formed": "ON=C([CH]F)c1ccc(Cl)cc1 + hydrogen atom ([H])", "bond_dissociation_enthalpy_ev": 3.748}
{"bond": "C-H", "radicals_formed": "ON=C(CF)c1[c]cc(Cl)cc1 + hydrogen atom ([H])", "bond_dissociation_enthalpy_ev": 4.900}
{"bond": "C-H", "radicals_formed": "ON=C(CF)c1c[c]c(Cl)cc1 + hydrogen atom ([H])", "bond_dissociation_enthalpy_ev": 4.966}